Deprotonation enthalpies (computed, gas phase, 298.15 K, ±1.9 kJ/mol)

**NCC1CN=NN1**

ion formed: atom; deprotonation enthalpy (kJ/mol)
- NCC1CN=N[N-]1: N; 1488.3
- [NH-]CC1CN=NN1: N; 1594.3

**CS(=O)CC=S**

- CS(=O)[CH-]C=S: C; 1373.6

**CS(=O)(=O)C(O)CC=O**

- CS(=O)(=O)C(O)[CH-]C=O: C; 1416.4
- CS(=O)(=O)C([O-])CC=O: O; 1423.4
- [CH2-]S(=O)(=O)C(O)CC=O: C; 1486.5
- CS(=O)(=O)[C-](O)CC=O: C; 1515.2

**O=[N+]([O-])c1nc(O)cs1**

- O=[N+]([O-])c1nc([O-])cs1: O; 1383.6